Geometry, calculated (gas phase, Å, at the energy minimum):

23
C11H7ClN2O2
C 2.2857 0.6298 1.3622
C -2.0194 -0.6674 0.6447
C -3.2750 -0.8089 -0.2146
C 0.9551 -0.2544 -0.9202
H 2.8088 0.9695 2.2437
C 0.2412 0.3752 0.0990
O -4.2644 -1.4413 0.0224
H -3.6571 -0.0860 -2.1555
C 4.4050 -0.2114 0.4666
Cl -2.4035 -0.4731 2.3545
H 0.4496 -0.5813 -1.8181
N -3.0230 -0.0904 -1.3718
C -1.8488 0.6444 -1.3604
H -1.4465 -1.5890 0.5463
N 5.5455 -0.3818 0.5709
O -1.4232 1.2848 -2.2830
C 2.9904 -0.0071 0.3403
H -1.5566 1.4215 0.5697
H 2.8791 -0.9297 -1.5944
C -1.2527 0.5154 0.0396
H 0.3682 1.3083 2.0273
C 2.3238 -0.4465 -0.8041
C 0.9178 0.8191 1.2347
SMILES: N#Cc1ccc([C@H]2C(=O)NC(=O)[C@@H]2Cl)cc1

17
C5H6N2O3S
H 1.0640 0.7691 1.0366
H 1.8721 -1.2822 0.1745
O 0.1549 -3.0109 1.4286
C 0.3937 0.3509 0.2764
H -0.3404 2.9040 -1.7680
C 0.8115 -1.1049 0.0312
H -1.7975 -1.3576 2.0445
H -1.1795 2.2825 -0.3572
C 0.5203 1.2894 -0.9161
O 1.4635 1.1707 -1.6793
H 0.9648 -0.8814 -2.2941
C -0.0046 -1.8817 1.0569
S 0.2830 -1.7829 -1.5754
N -0.4154 2.2468 -1.0131
O -1.7975 1.0935 1.1186
C -0.9584 0.2363 0.9686
N -1.0344 -1.0417 1.4673
SMILES: NC(=O)[C@H]1C(=O)NC(=O)[C@H]1S